## Geometry, calculated (isolated molecules, Å, at the energy minimum)

23
C10H8N2O2S
N 1.452 -0.526 0.571
C 2.209 1.573 0.241
C 0.359 0.242 0.302
H 1.398 -1.482 0.887
C 2.568 0.285 0.547
O -2.867 -1.786 0.877
H 2.885 2.404 0.146
C 0.791 1.571 0.084
H -2.967 0.646 -0.071
C -0.998 -0.099 0.228
H -2.236 2.983 -0.457
O -0.479 -2.450 1.143
C -1.492 -2.389 -1.238
H -0.490 -2.278 -1.644
C -1.917 0.901 -0.039
C -1.496 2.224 -0.254
H 0.157 3.583 -0.374
H -1.761 -3.441 -1.165
C 3.861 -0.242 0.810
S -1.514 -1.764 0.414
C -0.157 2.563 -0.204
H -2.222 -1.845 -1.830
N 4.915 -0.672 1.025

Structure: CS(=O)(=O)c1cccc2cc(C#N)[nH]c12

25
C10H9NO4S
C -1.230 -2.865 -1.714
C 0.671 1.227 0.225
C 0.287 -2.369 0.315
C 2.006 0.499 2.112
H -1.691 -4.629 -2.082
H -1.333 3.250 1.040
C 0.814 -1.146 0.827
O -1.163 -4.174 -1.414
O 0.831 3.665 -0.661
H -2.020 3.638 -0.566
C 1.657 -0.822 1.900
H 2.035 -1.600 2.549
N -0.448 -0.675 -0.976
H 2.665 0.757 2.928
O -0.324 1.942 -2.043
C -0.466 -2.036 -0.783
O -1.852 -2.424 -2.649
S -0.007 2.509 -0.760
C 1.514 1.520 1.282
H 1.796 2.550 1.450
H 0.436 -3.364 0.694
H -0.827 -0.190 -1.775
C 0.331 -0.112 -0.013
C -1.538 2.875 0.041
H -2.144 1.974 0.073

Structure: CS(=O)(=O)c1cccc2cc(C(=O)O)[nH]c12

22
C9H8FNO2S
C 0.154 2.528 0.039
H 0.397 -2.231 -1.698
O 2.243 -2.109 1.271
H 2.155 -1.926 -1.506
C -2.807 0.480 0.056
O -0.192 -2.564 1.008
H 1.468 -3.519 -1.069
F -4.052 0.045 0.033
H -0.037 3.583 -0.098
C 1.721 0.710 0.403
C -0.905 1.617 0.052
C 1.452 2.070 0.222
H -2.913 2.634 -0.223
C 0.685 -0.215 0.404
H 2.271 2.773 0.229
C -2.331 1.745 -0.067
N -1.812 -0.442 0.219
C 1.287 -2.447 -1.113
S 1.019 -1.928 0.554
H 2.731 0.361 0.560
H -1.911 -1.408 0.486
C -0.622 0.242 0.237

Structure: CS(=O)(=O)c1cccc2cc(F)[nH]c12